Bond strengths, computed (isolated molecules, 298.15 K, from a machine-learned potential, ±0.02 eV):

C#CCNC(=O)OCc1ccccc1:

bond: radicals formed, bond dissociation enthalpy (eV)
C-H: [C]#CCNC(=O)OCc1ccccc1 + [H], 5.776
C-C: [C]#C + [CH2]NC(=O)OCc1ccccc1, 5.039
C-H: C#CCNC(=O)OCc1cc[c]cc1 + [H], 4.887
C-H: C#CCNC(=O)OCc1[c]cccc1 + [H], 4.887
C-H: C#CCNC(=O)OCc1c[c]ccc1 + [H], 4.884
N-H: C#CC[N]C(=O)OCc1ccccc1 + [H], 4.705
C-C: C#CCNC(=O)O[CH2] + [c]1ccccc1, 4.421
C-N: C#CC[NH] + O=[C]OCc1ccccc1, 4.383
C-O: C#CCN[C]=O + [O]Cc1ccccc1, 4.311
C-H: C#CCNC(=O)O[CH]c1ccccc1 + [H], 3.744
C-H: C#C[CH]NC(=O)OCc1ccccc1 + [H], 3.585
C-N: C#C[CH2] + [NH]C(=O)OCc1ccccc1, 3.578
C-O: C#CCNC([O])=O + [CH2]c1ccccc1, 3.349

C#CCOC(=O)NCC(=O)O:

C-H: [C]#CCOC(=O)NCC(=O)O + [H], 5.788
C-C: [C]#C + [CH2]OC(=O)NCC(=O)O, 5.240
O-H: C#CCOC(=O)NCC([O])=O + [H], 4.825
N-H: C#CCOC(=O)[N]CC(=O)O + [H], 4.820
C-O: C#CCOC(=O)NC[C]=O + [OH], 4.772
C-N: C#CCO[C]=O + [NH]CC(=O)O, 4.422
C-O: C#CC[O] + O=[C]NCC(=O)O, 4.319
C-N: C#CCOC([NH])=O + [CH2]C(=O)O, 3.999
C-H: C#C[CH]OC(=O)NCC(=O)O + [H], 3.773
C-C: C#CCOC(=O)N[CH2] + O=[C]O, 3.732
C-H: C#CCOC(=O)N[CH]C(=O)O + [H], 3.636
C-O: C#C[CH2] + [O]C(=O)NCC(=O)O, 3.258

C#CCOC(=O)NCC(C)(C)C:

C-H: [C]#CCOC(=O)NCC(C)(C)C + [H], 5.780
C-C: [C]#C + [CH2]OC(=O)NCC(C)(C)C, 5.243
N-H: C#CCOC(=O)[N]CC(C)(C)C + [H], 4.672
C-H: C#CCOC(=O)NCC([CH2])(C)C + [H], 4.460
C-N: C#CCO[C]=O + CC(C)(C)C[NH], 4.445
C-O: C#CC[O] + CC(C)(C)CN[C]=O, 4.313
C-N: C#CCOC([NH])=O + [CH2]C(C)(C)C, 4.269
C-H: C#CCOC(=O)N[CH]C(C)(C)C + [H], 4.133
C-C: C#CCOC(=O)NC[C](C)C + [CH3], 3.827
C-H: C#C[CH]OC(=O)NCC(C)(C)C + [H], 3.765
C-C: C#CCOC(=O)N[CH2] + C[C](C)C, 3.565
C-O: C#C[CH2] + CC(C)(C)CNC([O])=O, 3.223

C#CCOC(=O)NCC1CC1:

C-H: [C]#CCOC(=O)NCC1CC1 + [H], 5.785
C-C: [C]#C + [CH2]OC(=O)NCC1CC1, 5.241
C-H: C#CCOC(=O)NCC1[CH]C1 + [H], 4.723
N-H: C#CCOC(=O)[N]CC1CC1 + [H], 4.687
C-H: C#CCOC(=O)NC[C]1CC1 + [H], 4.630
C-N: C#CCO[C]=O + [NH]CC1CC1, 4.443
C-O: C#CC[O] + O=[C]NCC1CC1, 4.306
C-N: C#CCOC([NH])=O + [CH2]C1CC1, 4.097
C-C: C#CCOC(=O)N[CH2] + [CH]1CC1, 4.041
C-H: C#CCOC(=O)N[CH]C1CC1 + [H], 4.037
C-H: C#C[CH]OC(=O)NCC1CC1 + [H], 3.765
C-O: C#C[CH2] + [O]C(=O)NCC1CC1, 3.225

C#CCOC(=O)NCC=C:

C-H: [C]#CCOC(=O)NCC=C + [H], 5.800
C-C: [C]#C + [CH2]OC(=O)NCC=C, 5.243
C-H: [CH]=CCNC(=O)OCC#C + [H], 4.844
C-H: C#CCOC(=O)NC[C]=C + [H], 4.733
N-H: C#CCOC(=O)[N]CC=C + [H], 4.702
C-N: C#CCO[C]=O + C=CC[NH], 4.446
C-O: C#CC[O] + C=CCN[C]=O, 4.308
C-C: C#CCOC(=O)N[CH2] + [CH]=C, 4.087
C-H: C#C[CH]OC(=O)NCC=C + [H], 3.769
C-N: C#CCOC([NH])=O + [CH2]C=C, 3.548
C-H: C#CCOC(=O)N[CH]C=C + [H], 3.445
C-O: C#C[CH2] + C=CCNC([O])=O, 3.234

C#CCOC(=O)NCCN:

C-H: [C]#CCOC(=O)NCCN + [H], 5.799
C-C: [C]#C + [CH2]OC(=O)NCCN, 5.203
N-H: C#CCOC(=O)[N]CCN + [H], 4.686
C-N: C#CCO[C]=O + [NH]CCN, 4.423
N-H: C#CCOC(=O)NCC[NH] + [H], 4.305
C-O: C#CC[O] + NCCN[C]=O, 4.263
C-N: C#CCOC([NH])=O + [CH2]CN, 4.251
C-H: C#CCOC(=O)NC[CH]N + [H], 4.034
C-H: C#CCOC(=O)N[CH]CN + [H], 3.998
C-N: C#CCOC(=O)NC[CH2] + [NH2], 3.777
C-H: C#C[CH]OC(=O)NCCN + [H], 3.724
C-C: C#CCOC(=O)N[CH2] + [CH2]N, 3.359
C-O: C#C[CH2] + NCCNC([O])=O, 3.175